Geometry (calculated, isolated molecules, Å, at the energy minimum)

27
C10H11NO4S
C 1.045 1.153 -0.626
H -2.393 2.590 0.300
H -0.775 -1.125 1.418
C -1.583 -1.812 1.199
H -2.021 -2.204 2.114
O 3.559 1.570 -1.098
H 2.254 -1.386 0.269
C -2.518 -0.029 -0.290
S 2.614 0.493 -1.111
H -0.403 4.045 0.336
C -0.071 0.322 -0.655
H -3.559 -1.766 0.237
H -3.383 0.353 -0.820
C -0.303 3.003 0.066
H 3.091 -0.046 1.131
O 0.226 -2.930 0.226
C -2.635 -1.212 0.323
C -1.318 0.829 -0.293
N -0.955 -3.006 0.534
H 0.032 -0.703 -0.984
C 0.948 2.488 -0.260
C -1.423 2.184 0.044
H 1.836 3.104 -0.259
H 3.979 -1.044 -0.056
O -1.675 -3.970 0.343
C 3.015 -0.612 0.207
O 2.415 -0.291 -2.293

Structure: CS(=O)(=O)c1cccc(/C=C\C[N+](=O)[O-])c1

26
C11H12O2S
H -0.366 -1.860 3.238
C 0.309 0.015 0.481
H 1.555 -0.192 -3.417
C 0.155 -1.110 1.303
C 1.229 -1.156 -1.533
O -1.042 2.787 4.143
O -0.552 3.777 2.197
H -1.869 -1.909 -4.185
H 0.341 -2.097 0.903
H -0.998 -0.366 -4.241
S 0.444 -2.270 -3.908
C -1.076 -1.323 -3.728
C -0.654 2.770 2.851
H 0.130 2.161 0.420
H -1.192 3.715 4.359
H 2.561 -1.620 -3.146
C 0.031 1.268 1.023
C -0.377 1.402 2.348
C -0.250 -0.979 2.623
H 0.629 0.841 -1.496
H 1.356 -2.088 -0.994
C -0.519 0.278 3.157
H -0.840 0.386 4.181
C 1.573 -1.191 -2.981
H -1.310 -1.163 -2.678
C 0.731 -0.075 -0.922

Structure: CSC/C=C/c1cccc(C(=O)O)c1

26
C11H12O2S
H -3.360 1.089 -1.371
C -0.405 1.124 0.286
C -0.503 -0.075 0.994
C -2.579 0.750 -0.707
H 1.838 0.162 -0.415
H 0.991 -2.037 -1.516
C -1.433 1.529 -0.562
H 1.820 -3.592 -1.307
H 0.463 1.754 0.410
O -0.212 3.479 -1.106
C 1.588 -2.640 -0.835
C -1.353 2.794 -1.332
H 0.249 -0.909 2.858
H 2.543 -1.018 2.354
H -1.767 -1.755 1.421
C 2.518 -0.317 0.285
C 0.570 -0.550 1.887
H 1.031 -2.821 0.083
C 1.877 -0.619 1.598
H 3.389 0.326 0.411
C -2.696 -0.430 0.013
S 3.157 -1.833 -0.483
H -0.269 4.271 -1.654
C -1.670 -0.834 0.860
H -3.585 -1.036 -0.082
O -2.201 3.192 -2.090

Structure: CSC/C=C\c1cccc(C(=O)O)c1